## Calculated bond dissociation enthalpies of COC(=O)COC(=O)C(N)C(N)=O (isolated molecules, 298.15 K, some bonds left out, machine-learned potential, ±0.6 kcal/mol)

{"bond": "N-H", "radicals_formed": "COC(=O)COC(=O)C(N)C([NH])=O + hydrogen atom, [H]", "bond_dissociation_enthalpy_kcal_per_mol": 116.0}
{"bond": "C-O", "radicals_formed": "COC(=O)C[O] + NC(=O)C(N)[C]=O", "bond_dissociation_enthalpy_kcal_per_mol": 103.3}
{"bond": "C-N", "radicals_formed": "COC(=O)COC(=O)C(N)[C]=O + amino radical, [NH2]", "bond_dissociation_enthalpy_kcal_per_mol": 102.1}
{"bond": "N-H", "radicals_formed": "COC(=O)COC(=O)C([NH])C(N)=O + hydrogen atom, [H]", "bond_dissociation_enthalpy_kcal_per_mol": 101.2}
{"bond": "C-O", "radicals_formed": "methoxy radical, C[O] + NC(=O)C(N)C(=O)OC[C]=O", "bond_dissociation_enthalpy_kcal_per_mol": 100.5}
{"bond": "C-H", "radicals_formed": "COC(=O)[CH]OC(=O)C(N)C(N)=O + hydrogen atom, [H]", "bond_dissociation_enthalpy_kcal_per_mol": 94.5}
{"bond": "C-C", "radicals_formed": "CO[C]=O + [CH2]OC(=O)C(N)C(N)=O", "bond_dissociation_enthalpy_kcal_per_mol": 91.9}
{"bond": "C-O", "radicals_formed": "methyl radical, [CH3] + NC(=O)C(N)C(=O)OCC([O])=O", "bond_dissociation_enthalpy_kcal_per_mol": 89.8}
{"bond": "C-O", "radicals_formed": "[CH2]C(=O)OC + NC(=O)C(N)C([O])=O", "bond_dissociation_enthalpy_kcal_per_mol": 84.8}
{"bond": "C-N", "radicals_formed": "COC(=O)COC(=O)[CH]C(N)=O + amino radical, [NH2]", "bond_dissociation_enthalpy_kcal_per_mol": 79.4}
{"bond": "C-C", "radicals_formed": "COC(=O)CO[C]=O + N[CH]C(N)=O", "bond_dissociation_enthalpy_kcal_per_mol": 77.1}
{"bond": "C-H", "radicals_formed": "COC(=O)COC(=O)[C](N)C(N)=O + hydrogen atom, [H]", "bond_dissociation_enthalpy_kcal_per_mol": 71.3}
{"bond": "C-C", "radicals_formed": "COC(=O)COC(=O)[CH]N + N[C]=O", "bond_dissociation_enthalpy_kcal_per_mol": 68.5}